Computed forces (eV/Å, ±0.009) and positions (Å), distorted molecules. Atoms in the order of the SMILES, hydrogens last

## NC/C(=N\O)C(N)=O

Energy above the relaxed shape: 2.223 eV

15
forces, positions
N 3.872 -2.646 4.425 0.584 -0.871 1.829
C -3.628 -3.657 -6.475 -0.044 -1.042 0.651
C -1.402 -1.029 0.544 -0.151 0.183 -0.192
N -0.658 1.883 3.299 -0.528 1.274 0.276
O -1.761 3.704 -1.902 -0.746 1.250 1.682
C -0.365 8.751 4.279 -0.077 0.204 -1.667
N 2.036 -7.648 -4.133 -0.093 1.558 -2.190
O 2.070 -6.834 -5.343 0.313 -0.707 -2.204
H 0.107 2.057 -0.820 0.529 -1.807 2.361
H -1.273 0.212 0.419 1.616 -0.779 1.653
H 1.577 1.786 0.240 -1.097 -1.585 0.755
H 0.481 0.564 1.309 0.333 -1.797 -0.128
H 1.292 -2.070 0.468 -0.378 0.510 2.106
H -1.778 3.894 2.301 -0.402 2.295 -1.734
H -0.568 1.031 1.387 0.129 1.467 -3.203

Bond to hydrogen, length, relaxed length, force on H away from its neighbour:
N1–H9 1.078 1.010 -2.196
N1–H10 1.051 1.011 -1.302
C2–H11 1.189 1.093 -2.191
C2–H12 1.148 1.088 -1.101
O5–H13 0.929 0.987 2.375
N7–H14 0.920 1.003 4.857
N7–H15 1.041 1.002 -1.561

## C=CCS/C=C\CN

Energy above the relaxed shape: 7.554 eV

19
forces, positions
C 4.930 1.179 -2.119 1.815 -2.095 -1.560
C 16.375 2.814 13.076 0.664 -2.285 -0.931
C -8.678 -0.608 -2.620 0.780 -2.423 0.574
S 0.660 1.613 1.010 -0.516 -1.185 1.072
C 1.808 2.459 -2.351 0.397 0.324 0.908
C 7.872 -7.193 1.317 -0.069 1.658 0.663
C -12.765 -1.311 -5.759 -1.271 2.047 0.904
N -1.845 0.069 0.480 -1.720 2.950 -0.343
H -2.015 -0.365 1.316 2.116 -1.982 -2.669
H -1.867 -0.225 0.811 2.884 -1.962 -1.169
H -15.052 -4.106 -12.371 0.116 -2.458 -1.525
H 1.891 0.244 -0.683 0.073 -3.239 0.974
H 3.875 0.383 1.769 1.670 -2.363 0.995
H -2.220 0.405 0.890 1.524 0.128 0.630
H 2.070 0.608 -0.650 0.526 2.518 0.671
H 3.198 0.746 -0.488 -2.325 1.199 0.941
H -0.697 3.204 4.354 -1.686 2.389 1.720
H 2.414 -1.164 0.262 -2.008 2.485 -1.230
H 0.045 1.248 1.760 -2.751 3.006 -0.285

Bond to hydrogen, length, relaxed length, force on H away from its neighbour:
C1–H9 1.155 1.081 -1.825
C1–H10 1.146 1.082 -1.491
C2–H11 0.826 1.084 19.731
C3–H12 1.151 1.091 -1.571
C3–H13 0.986 1.089 4.275
C5–H14 1.177 1.084 -2.403
C6–H15 1.046 1.082 1.673
C7–H16 1.353 1.096 -2.972
C7–H17 0.977 1.094 5.053
N8–H18 1.042 1.012 -0.371
N8–H19 1.034 1.011 0.121

## O=[N+]([O-])[C@H]1C=C(F)C1

Energy above the relaxed shape: 2.605 eV

12
forces, positions
O 0.228 -0.178 1.558 1.047 -1.437 -1.357
N 3.351 1.757 0.228 1.295 -1.027 -0.223
O -3.455 -0.301 -1.954 2.416 -1.174 0.428
C 9.103 -7.689 9.483 0.337 0.220 0.348
C -6.465 5.166 -5.702 0.068 1.154 -0.490
C -0.940 -0.075 -0.721 -1.266 0.750 -0.310
F 1.676 0.172 0.484 -2.502 1.072 -0.780
C -1.789 -0.068 -4.581 -0.935 -0.427 0.668
H -1.313 -0.490 -2.155 1.007 0.459 1.325
H 0.196 -0.114 0.154 0.547 1.923 -1.068
H 0.327 1.867 1.332 -1.107 -1.452 0.135
H -0.917 -0.045 1.874 -1.212 -0.330 1.656

Bond to hydrogen, length, relaxed length, force on H away from its neighbour:
C4–H9 1.209 1.083 -2.567
C5–H10 1.075 1.076 -0.077
C8–H11 1.168 1.086 -2.294
C8–H12 1.031 1.087 2.039

## COBCOc1ccccc1

Energy above the relaxed shape: 1.229 eV

22
forces, positions
C 0.058 0.047 -0.004 -0.213 -4.183 -1.544
O -0.045 -0.077 -0.009 -0.129 -2.855 -1.047
B 1.117 -0.339 -0.549 0.984 -2.127 -1.174
C 2.799 -2.087 -1.805 1.035 -0.661 -0.614
O -3.503 6.371 3.706 -0.176 -0.535 -0.122
C -0.642 -2.448 -0.690 -0.289 0.972 0.491
C 0.305 -0.723 -0.383 -1.527 1.299 1.052
C 0.005 0.177 0.065 -1.731 2.553 1.599
C -0.038 -0.160 -0.046 -0.708 3.502 1.595
C -0.049 0.030 0.036 0.517 3.172 1.038
C 0.009 -0.748 -0.305 0.739 1.910 0.485
H -0.006 -0.006 -0.008 -1.038 -4.235 -2.249
H -0.018 0.011 0.014 0.713 -4.478 -2.038
H -0.003 -0.006 0.004 -0.414 -4.851 -0.711
H -0.015 -0.186 -0.065 1.953 -2.582 -1.717
H 0.057 0.033 0.157 1.856 -0.582 0.111
H -0.051 0.143 -0.105 1.294 0.024 -1.433
H -0.036 0.024 0.023 -2.307 0.551 1.044
H 0.020 -0.019 -0.016 -2.693 2.796 2.030
H -0.001 0.018 0.007 -0.869 4.481 2.021
H 0.002 -0.041 -0.013 1.319 3.897 1.027
H 0.036 -0.014 -0.015 1.702 1.679 0.057

Bond to hydrogen, length, relaxed length, force on H away from its neighbour:
C1–H12 1.086 1.086 0.010
C1–H13 1.090 1.090 -0.025
C1–H14 1.087 1.087 0.007
B3–H15 1.200 1.200 0.088
C4–H16 1.098 1.098 0.149
C4–H17 1.099 1.099 0.155
C7–H18 1.081 1.081 0.009
C8–H19 1.082 1.082 -0.028
C9–H20 1.080 1.080 0.019
C10–H21 1.081 1.081 -0.026
C11–H22 1.079 1.079 0.041